Computed reaction energies (gas phase, 298.15 K, ±3 kJ/mol)

{"reaction": "formaldehyde (C=O) + CSc1ccc(C)cn1 → CSc1ccc(C=O)cn1 + methane (C)", "type": "reverse of the exchange of groups with methane", "delta_h_kj_per_mol": -52, "delta_g_kj_per_mol": -44, "log10_k": 7.7}
{"reaction": "CSc1ccc(C(O)O)cn1 → CSc1ccc(C=O)cn1 + water (O)", "type": "reverse of the hydration of the carbonyl group", "delta_h_kj_per_mol": 13, "delta_g_kj_per_mol": -34, "log10_k": 6.0}
{"reaction": "CSc1ccc(C=O)c(Cl)n1 + hydrogen chloride (Cl) → CSc1ccc(C=O)cn1 + chlorine (ClCl)", "type": "reverse of the chlorination of the aromatic ring", "delta_h_kj_per_mol": 123, "delta_g_kj_per_mol": 121, "log10_k": -21.1}
{"reaction": "COC(O)c1ccc(SC)nc1 → CSc1ccc(C=O)cn1 + methanol (CO)", "type": "reverse of the addition of methanol to the carbonyl group", "delta_h_kj_per_mol": 33, "delta_g_kj_per_mol": -19, "log10_k": 3.4}